Conformers, calculated (isolated molecules, atoms numbered as in the SMILES, hydrogens last, ±0.4 kJ/mol)

COc1nncc(NN)n1

conformer,shape,ΔE (kJ/mol)
1,C1-O2-C3-N4 0°; C6-C7-N8-N9 170°; C7-N8-N9-H16 81°,0.00
2,C1-O2-C3-N4 0°; C6-C7-N8-N9 15°; C7-N8-N9-H16 -135°,5.93
3,C1-O2-C3-N4 0°; C6-C7-N8-N9 14°; C7-N8-N9-H16 -74°,8.10
4,C1-O2-C3-N4 -180°; C6-C7-N8-N9 170°; C7-N8-N9-H16 78°,9.83

COc1nncc(Nc2ccc[nH]2)c1O[C@H]1CC[C@H]2NCCC[C@H]21

conformer,shape,ΔE (kJ/mol)
1,C1-O2-C3-N4 -1°; C6-C7-N8-C9 20°; C7-N8-C9-C10 80°; C7-C14-O15-C16 -128°; C14-O15-C16-C17 47°; C18 on C19 axial; C16 on C24 equatorial,0.00
2,C1-O2-C3-N4 -2°; C6-C7-N8-C9 18°; C7-N8-C9-C10 79°; C7-C14-O15-C16 -123°; C14-O15-C16-C17 49°; C18 on C19 axial; C16 on C24 equatorial,0.32
3,C1-O2-C3-N4 -1°; C6-C7-N8-C9 19°; C7-N8-C9-C10 85°; C7-C14-O15-C16 -127°; C14-O15-C16-C17 47°; C18 on C19 axial; C16 on C24 equatorial,0.33
4,C1-O2-C3-N4 0°; C6-C7-N8-C9 -21°; C7-N8-C9-C10 -82°; C7-C14-O15-C16 -148°; C14-O15-C16-C17 53°; C18 on C19 equatorial; C16 on C24 axial,3.02
5,C1-O2-C3-N4 -1°; C6-C7-N8-C9 17°; C7-N8-C9-C10 77°; C7-C14-O15-C16 -123°; C14-O15-C16-C17 115°; C18 on C19 axial; C16 on C24 equatorial,4.37

COc1nncc(Nc2ccc[nH]2)c1O[C@H]1CC[C@@H]2NCCC[C@H]21

conformer,shape,ΔE (kJ/mol)
1,C1-O2-C3-N4 -1°; C6-C7-N8-C9 -23°; C7-N8-C9-C10 -79°; C7-C14-O15-C16 -117°; C14-O15-C16-C17 65°; C18 on C19 equatorial; C16 on C24 equatorial,0.00
2,C1-O2-C3-N4 0°; C6-C7-N8-C9 21°; C7-N8-C9-C10 75°; C7-C14-O15-C16 83°; C14-O15-C16-C17 86°; C18 on C19 equatorial; C16 on C24 equatorial,8.44
3,C1-O2-C3-N4 1°; C6-C7-N8-C9 -15°; C7-N8-C9-C10 111°; C7-C14-O15-C16 83°; C14-O15-C16-C17 89°; C18 on C19 equatorial; C16 on C24 equatorial,11.30